# Computed conformers (isolated molecules, atoms numbered as in the SMILES, hydrogens last, machine-learned potential, ±0.4 kJ/mol)

## CC(C)([N+](=O)[O-])[C@@]1(C)CCC[C@H]2COCS[C@@H]21

{"conformer": "1", "shape": "C1-C2-N4-O5 -164°; C1-C2-C7-C8 161°; C2 on C7 equatorial; C8 on C7 axial; C13 on C12 equatorial; S16 on C17 equatorial; C11 on C12 equatorial; C7 on C17 equatorial", "energy_above_the_lowest_kj_per_mol": 0.0}
{"conformer": "2", "shape": "C1-C2-N4-O5 -162°; C1-C2-C7-C8 42°; C2 on C7 equatorial; C8 on C7 axial; C13 on C12 equatorial; S16 on C17 equatorial; C11 on C12 equatorial; C7 on C17 equatorial", "energy_above_the_lowest_kj_per_mol": 9.3}
{"conformer": "3", "shape": "C1-C2-N4-O5 173°; C1-C2-C7-C8 166°; C2 on C7 equatorial; C8 on C7 axial; C13 on C12 equatorial; S16 on C17 equatorial; C11 on C12 equatorial; C7 on C17 equatorial", "energy_above_the_lowest_kj_per_mol": 16.7}
{"conformer": "4", "shape": "C1-C2-N4-O5 158°; C1-C2-C7-C8 -47°", "energy_above_the_lowest_kj_per_mol": 19.7}
{"conformer": "5", "shape": "C1-C2-N4-O5 -48°; C1-C2-C7-C8 34°", "energy_above_the_lowest_kj_per_mol": 23.2}

## C[C@@]1(/C(CC(=O)c2nccc3ncnnc23)=N/O)CSCO1

{"conformer": "1", "shape": "C1-C2-C3-C4 -95°; C2-C3-C4-C5 -73°; C3-C4-C5-O6 -25°; C4-C5-C7-N8 44°; C3-N17-O18-H31 -179°", "energy_above_the_lowest_kj_per_mol": 0.0}
{"conformer": "2", "shape": "C1-C2-C3-C4 -163°; C2-C3-C4-C5 56°; C3-C4-C5-O6 -139°; C4-C5-C7-N8 37°; C3-N17-O18-H31 179°", "energy_above_the_lowest_kj_per_mol": 3.1}
{"conformer": "3", "shape": "C1-C2-C3-C4 -105°; C2-C3-C4-C5 49°; C3-C4-C5-O6 57°; C4-C5-C7-N8 -44°; C3-N17-O18-H31 178°", "energy_above_the_lowest_kj_per_mol": 4.6}
{"conformer": "4", "shape": "C1-C2-C3-C4 -167°; C2-C3-C4-C5 -117°; C3-C4-C5-O6 45°; C4-C5-C7-N8 130°; C3-N17-O18-H31 -175°", "energy_above_the_lowest_kj_per_mol": 7.1}
{"conformer": "5", "shape": "C1-C2-C3-C4 -80°; C2-C3-C4-C5 141°; C3-C4-C5-O6 145°; C4-C5-C7-N8 -39°; C3-N17-O18-H31 -180°", "energy_above_the_lowest_kj_per_mol": 7.1}

## C[C@@]1([C@H](CO)CCCc2cc(Cl)c(N)[nH]2)CC[C@]2(Cl)C[C@@H]2C1

{"conformer": "1", "shape": "C1-C2-C3-C4 53°; C2-C3-C4-O5 -83°; C3-C4-O5-H29 179°; C2-C3-C6-C7 -172°; C3-C6-C7-C8 58°", "energy_above_the_lowest_kj_per_mol": 0.0}
{"conformer": "2", "shape": "C1-C2-C3-C4 -77°; C2-C3-C4-O5 171°; C3-C4-O5-H29 -64°; C2-C3-C6-C7 69°; C3-C6-C7-C8 -171°", "energy_above_the_lowest_kj_per_mol": 6.7}
{"conformer": "3", "shape": "C1-C2-C3-C4 -71°; C2-C3-C4-O5 151°; C3-C4-O5-H29 -65°; C2-C3-C6-C7 177°; C3-C6-C7-C8 -180°", "energy_above_the_lowest_kj_per_mol": 10.3}
{"conformer": "4", "shape": "C1-C2-C3-C4 -79°; C2-C3-C4-O5 52°; C3-C4-O5-H29 72°; C2-C3-C6-C7 179°; C3-C6-C7-C8 171°", "energy_above_the_lowest_kj_per_mol": 13.8}

## C[C@@]1(C(F)(F)F)[C@@H](/C=C\[C@@H]2CN2)CNCC[C@H]1NN

{"conformer": "1", "shape": "C1-C2-C3-F4 -65°; C2-C7-C8-C9 -136°; C8-C9-C10-C11 -154°; C16-C17-N18-N19 -71°; C17-N18-N19-H39 -87°", "energy_above_the_lowest_kj_per_mol": 0.0}
{"conformer": "2", "shape": "C1-C2-C3-F4 -50°; C2-C7-C8-C9 -116°; C8-C9-C10-C11 -57°; C16-C17-N18-N19 59°; C17-N18-N19-H39 -145°", "energy_above_the_lowest_kj_per_mol": 10.0}
{"conformer": "3", "shape": "C1-C2-C3-F4 -52°; C2-C7-C8-C9 -115°; C8-C9-C10-C11 -154°; C16-C17-N18-N19 61°; C17-N18-N19-H39 45°", "energy_above_the_lowest_kj_per_mol": 12.0}
{"conformer": "4", "shape": "C1-C2-C3-F4 -167°; C2-C7-C8-C9 -122°; C8-C9-C10-C11 -67°; C16-C17-N18-N19 -73°; C17-N18-N19-H39 -31°", "energy_above_the_lowest_kj_per_mol": 14.1}
{"conformer": "5", "shape": "C1-C2-C3-F4 175°; C2-C7-C8-C9 -121°; C8-C9-C10-C11 -70°; C16-C17-N18-N19 40°; C17-N18-N19-H39 -93°", "energy_above_the_lowest_kj_per_mol": 24.0}

## C[C@@]1(C(F)(F)F)[C@H](/C=C/[C@@H]2CN2)CNCC[C@@H]1NN

{"conformer": "1", "shape": "C1-C2-C3-F4 -54°; C2-C7-C8-C9 115°; C8-C9-C10-C11 84°; C16-C17-N18-N19 62°; C17-N18-N19-H39 87°", "energy_above_the_lowest_kj_per_mol": 0.0}
{"conformer": "2", "shape": "C1-C2-C3-F4 -173°; C2-C7-C8-C9 115°; C8-C9-C10-C11 -31°; C16-C17-N18-N19 63°; C17-N18-N19-H39 87°", "energy_above_the_lowest_kj_per_mol": 3.0}
{"conformer": "3", "shape": "C1-C2-C3-F4 167°; C2-C7-C8-C9 110°; C8-C9-C10-C11 85°; C16-C17-N18-N19 68°; C17-N18-N19-H39 -94°", "energy_above_the_lowest_kj_per_mol": 9.8}
{"conformer": "4", "shape": "C1-C2-C3-F4 165°; C2-C7-C8-C9 106°; C8-C9-C10-C11 82°; C16-C17-N18-N19 67°; C17-N18-N19-H39 148°", "energy_above_the_lowest_kj_per_mol": 15.3}
{"conformer": "5", "shape": "C1-C2-C3-F4 169°; C2-C7-C8-C9 117°; C8-C9-C10-C11 -153°; C16-C17-N18-N19 144°; C17-N18-N19-H39 35°", "energy_above_the_lowest_kj_per_mol": 21.8}

## C[C@@]1(C(F)(F)F)[C@H](/C=C\[C@@H]2CN2)CNCC[C@@H]1NN

{"conformer": "1", "shape": "C1-C2-C3-F4 -53°; C2-C7-C8-C9 122°; C8-C9-C10-C11 -156°; C16-C17-N18-N19 67°; C17-N18-N19-H39 150°", "energy_above_the_lowest_kj_per_mol": 0.0}
{"conformer": "2", "shape": "C1-C2-C3-F4 46°; C2-C7-C8-C9 109°; C8-C9-C10-C11 119°; C16-C17-N18-N19 68°; C17-N18-N19-H39 -84°", "energy_above_the_lowest_kj_per_mol": 2.3}
{"conformer": "3", "shape": "C1-C2-C3-F4 -74°; C2-C7-C8-C9 118°; C8-C9-C10-C11 141°; C16-C17-N18-N19 63°; C17-N18-N19-H39 -159°", "energy_above_the_lowest_kj_per_mol": 3.2}
{"conformer": "4", "shape": "C1-C2-C3-F4 64°; C2-C7-C8-C9 116°; C8-C9-C10-C11 -157°; C16-C17-N18-N19 65°; C17-N18-N19-H39 -156°", "energy_above_the_lowest_kj_per_mol": 3.2}